**Calculated acidities (gas phase, 298.15 K, from a machine-learned potential, ±0.6 kcal/mol)**

**CC(=O)c1ccc2ccc(C(C)=O)nc2c1**

ion formed: atom; deprotonation enthalpy (kcal/mol)
[CH2-]C(=O)c1ccc2ccc(C(C)=O)nc2c1: C; 355.2
[CH2-]C(=O)c1ccc2ccc(C(C)=O)cc2n1: C; 356.0

**CC(=O)c1ccc2ccc(C(C)C)nc2c1**

[CH2-]C(=O)c1ccc2ccc(C(C)C)nc2c1: C; 360.2